**Conformers (computed, gas phase, atoms numbered as in the SMILES, hydrogens last, from a machine-learned potential, ±0.4 kJ/mol)**

CC(=O)N/C=C/C=C\c1ccc(C)cc1

{"conformer": "1", "shape": "C1-C2-N4-C5 -179°; C2-N4-C5-C6 179°; C5-C6-C7-C8 -178°; C7-C8-C9-C10 42°", "energy_above_the_lowest_kj_per_mol": 0.00}
{"conformer": "2", "shape": "C1-C2-N4-C5 0°; C2-N4-C5-C6 180°; C5-C6-C7-C8 -176°; C7-C8-C9-C10 41°", "energy_above_the_lowest_kj_per_mol": 5.28}
{"conformer": "3", "shape": "C1-C2-N4-C5 -176°; C2-N4-C5-C6 -9°; C5-C6-C7-C8 -177°; C7-C8-C9-C10 -146°", "energy_above_the_lowest_kj_per_mol": 8.36}
{"conformer": "4", "shape": "C1-C2-N4-C5 -2°; C2-N4-C5-C6 -174°; C5-C6-C7-C8 -32°; C7-C8-C9-C10 -53°", "energy_above_the_lowest_kj_per_mol": 16.92}
{"conformer": "5", "shape": "C1-C2-N4-C5 3°; C2-N4-C5-C6 13°; C5-C6-C7-C8 -177°; C7-C8-C9-C10 -140°", "energy_above_the_lowest_kj_per_mol": 17.74}

CC(=O)N/C=C\C=C/c1ccc(C)cc1

{"conformer": "1", "shape": "C1-C2-N4-C5 -176°; C2-N4-C5-C6 171°; C5-C6-C7-C8 -41°; C7-C8-C9-C10 152°", "energy_above_the_lowest_kj_per_mol": 0.00}
{"conformer": "2", "shape": "C1-C2-N4-C5 179°; C2-N4-C5-C6 177°; C5-C6-C7-C8 170°; C7-C8-C9-C10 -36°", "energy_above_the_lowest_kj_per_mol": 3.01}
{"conformer": "3", "shape": "C1-C2-N4-C5 0°; C2-N4-C5-C6 175°; C5-C6-C7-C8 170°; C7-C8-C9-C10 -36°", "energy_above_the_lowest_kj_per_mol": 8.15}
{"conformer": "4", "shape": "C1-C2-N4-C5 1°; C2-N4-C5-C6 -175°; C5-C6-C7-C8 -168°; C7-C8-C9-C10 35°", "energy_above_the_lowest_kj_per_mol": 8.17}
{"conformer": "5", "shape": "C1-C2-N4-C5 2°; C2-N4-C5-C6 178°; C5-C6-C7-C8 -43°; C7-C8-C9-C10 -35°", "energy_above_the_lowest_kj_per_mol": 12.15}